**Enthalpies of isomers, calculated (gas phase, 298.15 K, from a machine-learned potential, ±0.4 kcal/mol)**

C4H6N4O7S2:

{"isomer": "NS(=O)(=O)[C@H](/C=N/O)S(=O)(=O)c1nnoc1O", "enthalpy_above_the_lowest_of_these_kcal_per_mol": 0.0}
{"isomer": "NS(=O)(=O)[C@H](/C=N\\O)S(=O)(=O)c1nnoc1O", "enthalpy_above_the_lowest_of_these_kcal_per_mol": 0.2}

C6H12N2O3:

{"isomer": "CC[C@H](N)C(=O)NCC(=O)O", "enthalpy_above_the_lowest_of_these_kcal_per_mol": 0.0}
{"isomer": "CC(=O)NCNCOC(C)=O", "enthalpy_above_the_lowest_of_these_kcal_per_mol": 8.5}
{"isomer": "NC(=O)[C@H]1NCOC[C@@H]1CO", "enthalpy_above_the_lowest_of_these_kcal_per_mol": 23.2}
{"isomer": "CCCC(=O)N(C)C[N+](=O)[O-]", "enthalpy_above_the_lowest_of_these_kcal_per_mol": 79.6}
{"isomer": "CO[C@H]1C[C@@](C=O)(NN)[C@H]1O", "enthalpy_above_the_lowest_of_these_kcal_per_mol": 83.4}